A relaxed molecule: calculated positions (Å); atoms in the order of the SMILES, hydrogens last

CC(=O)C[C@H]1C(=O)OC[C@H]1C(C)C

Bonds of each atom but hydrogen, with their lengths:
C1: C2 1.505, H14 1.090, H15 1.084, H16 1.091
C2: C1 1.505, O3 1.213, C4 1.512
O3: C2 1.213
C4: C2 1.512, C5 1.513, H17 1.093, H18 1.091
C5: C4 1.513, C6 1.515, C10 1.534, H19 1.095
C6: C5 1.515, O7 1.199, O8 1.351
O7: C6 1.199
O8: C6 1.351, C9 1.441
C9: O8 1.441, C10 1.531, H20 1.090, H21 1.086
C10: C5 1.534, C9 1.531, C11 1.534, H22 1.088
C11: C10 1.534, C12 1.525, C13 1.527, H23 1.094
C12: C11 1.525, H24 1.090, H25 1.090, H26 1.091
C13: C11 1.527, H27 1.090, H28 1.091, H29 1.090

Double bonds: C2=O3, C6=O7

{"atoms": ["C", "C", "O", "C", "C", "C", "O", "O", "C", "C", "C", "C", "C", "H", "H", "H", "H", "H", "H", "H", "H", "H", "H", "H", "H", "H", "H", "H", "H"],
 "positions": [[0.686, 3.568, 0.896], [-0.171, 2.331, 0.907], [-0.677, 1.908, 1.925], [-0.372, 1.646, -0.426], [-1.225, 0.4, -0.331], [-1.6, -0.148, -1.693], [-1.736, 0.455, -2.72], [-1.779, -1.484, -1.603], [-1.521, -1.926, -0.256], [-0.681, -0.83, 0.406], [0.831, -1.053, 0.277], [1.278, -2.183, 1.199], [1.302, -1.318, -1.151], [1.672, 3.338, 0.492], [0.779, 3.964, 1.901], [0.239, 4.318, 0.242], [-0.845, 2.353, -1.113], [0.608, 1.438, -0.858], [-2.171, 0.673, 0.148], [-2.478, -2.06, 0.248], [-1.02, -2.887, -0.327], [-0.921, -0.761, 1.465], [1.314, -0.138, 0.633], [1.0, -1.981, 2.233], [2.36, -2.309, 1.156], [0.828, -3.133, 0.907], [2.386, -1.426, -1.172], [0.871, -2.24, -1.544], [1.035, -0.518, -1.841]]}